Tautomeric equilibria, computed (gas phase, 298.15 K, ±0.8 kcal/mol)

| tautomer A | tautomer B | ΔH (A to B) (kcal/mol) | ΔG (A to B) (kcal/mol) |
| --- | --- | --- | --- |
| OC(=Nc1ccccc1NCc1ccon1)Nc1ncno1 | O=C(Nc1ncno1)Nc1ccccc1NCc1ccon1 | -15.6 | -14.7 |
| O=C(N=c1nc[nH]o1)Nc1ccccc1NCc1ccon1 | O=C(Nc1ncno1)Nc1ccccc1NCc1ccon1 | -24.6 | -24.2 |
| OC(=Nc1ncno1)Nc1ccccc1NCc1ccon1 | O=C(Nc1ncno1)Nc1ccccc1NCc1ccon1 | -6.5 | -6.4 |
| O=C(N=c1[nH]cno1)Nc1ccccc1NCc1ccon1 | O=C(Nc1ncno1)Nc1ccccc1NCc1ccon1 | -4.9 | -4.9 |
| OCC(F)(C=C1C=NNC=N1)C(O)=Nc1ncon1 | O=C(Nc1ncon1)C(F)(CO)Cc1cnncn1 | -15.8 | -15.9 |
| OCC(F)(C=C1C=NN=CN1)C(O)=Nc1ncon1 | O=C(Nc1ncon1)C(F)(CO)Cc1cnncn1 | -17.7 | -18.0 |
| O=C(N=c1nco[nH]1)C(F)(C=C1C=NN=CN1)CO | O=C(Nc1ncon1)C(F)(CO)Cc1cnncn1 | -25.7 | -25.5 |
| O=C(Nc1ncon1)C(F)(C=C1C=NNC=N1)CO | O=C(Nc1ncon1)C(F)(CO)Cc1cnncn1 | -6.7 | -6.6 |
| OC(=Nc1ncon1)Nc1nnco1 | O=C(Nc1ncon1)Nc1nnco1 | -10.9 | -11.4 |
| OC(=Nc1nnco1)N=c1nco[nH]1 | O=C(Nc1ncon1)Nc1nnco1 | -20.0 | -20.9 |
| O=C(N=c1[nH]nco1)Nc1ncon1 | O=C(Nc1ncon1)Nc1nnco1 | 0.5 | 0.1 |
| O=C(N=c1nco[nH]1)N=c1[nH]nco1 | O=C(Nc1ncon1)Nc1nnco1 | -25.6 | -26.0 |
| OC(=Nc1nnn[nH]1)c1nccc2nncnc12 | O=C(Nc1nn[nH]n1)c1nccc2nncnc12 | -3.4 | -4.0 |
| OC(N=C1N=NN=N1)=C1NC=Cc2nncnc21 | O=C(Nc1nn[nH]n1)c1nccc2nncnc12 | -37.5 | -37.8 |
| O=C(N=c1[nH]nn[nH]1)c1nccc2nncnc12 | O=C(Nc1nn[nH]n1)c1nccc2nncnc12 | -4.2 | -4.6 |
| O=C(N=c1[nH]nc(CCc2ccncc2)o1)ONc1cscn1 | O=C(Nc1nnc(CCc2ccncc2)o1)ONc1cscn1 | -1.0 | -1.1 |
| OC(=Nc1nnc(CCc2ccncc2)o1)ONc1cscn1 | O=C(Nc1nnc(CCc2ccncc2)o1)ONc1cscn1 | -6.5 | -6.7 |
| O=C(N=c1nc2ncncc2n[nH]1)c1ccncc1 | O=C(Nc1nnc2cncnc2n1)c1ccncc1 | -7.5 | -7.9 |
| O=C(N=c1nnc2cncnc2[nH]1)c1ccncc1 | O=C(Nc1nnc2cncnc2n1)c1ccncc1 | -2.5 | -2.9 |
| O=C(N=c1nnc2c[nH]cnc-2n1)c1ccncc1 | O=C(Nc1nnc2cncnc2n1)c1ccncc1 | -23.9 | -23.6 |
| O=C(N=c1nnc2cnc[nH]c-2n1)c1ccncc1 | O=C(Nc1nnc2cncnc2n1)c1ccncc1 | -18.4 | -18.1 |